Deprotonation enthalpies (calculated, isolated molecules, 298.15 K, ±0.4 kcal/mol)

C1=CCNC=C1:

ion formed: atom, deprotonation enthalpy (kcal/mol)
- C1=CC[N-]C=C1: N, 363.8

CS(=O)N1C=CC=CC1:

- [CH2-]S(=O)N1C=CC=CC1: C, 364.4